Geometry and vibrations (calculated, isolated molecules, Å, at the energy minimum)

CCn1nncc1CSc1n[nH]c(C)n1, C8H12N6S

Vibrational wavenumbers, cm⁻¹: 22, 31, 44, 52, 96, 113, 118, 147, 206, 220, 253, 284, 311, 362, 390, 414, 450, 481, 548, 641, 683, 690, 712, 713, 726, 740, 755, 798, 844, 897, 981, 994, 999, 1011, 1065, 1076, 1082, 1120, 1131, 1155, 1163, 1226, 1257, 1268, 1276, 1284, 1334, 1341, 1358, 1393, 1413, 1421, 1437, 1462, 1466, 1487, 1490, 1499, 1510, 1517, 1524, 1592, 1594, 3050, 3058, 3067, 3080, 3127, 3132, 3133, 3135, 3149, 3153, 3273, 3669
Zero-point energy: 560.4 kJ/mol
Entropy at 298.15 K (vibrations below 60 cm^-1 counted as 60): 512.7 J/(mol K)
Rotational constants (GHz): 0.802, 0.435, 0.377

27
C8H12N6S
N -0.018 -2.189 0.380
C 1.274 1.284 1.257
S 1.771 -0.466 1.389
H -3.803 -2.436 1.557
C -1.866 -1.549 1.441
N -0.030 1.847 -2.104
H 1.444 -0.299 -3.189
N 0.937 1.520 -1.234
C 0.485 1.594 0.040
H 2.550 1.815 -2.474
N -1.339 -2.422 0.565
H -3.394 -1.338 2.885
C 0.186 -1.174 1.202
H 2.923 1.095 -0.905
N -1.103 2.138 -1.419
C 2.226 1.079 -1.740
C 2.138 -0.307 -2.353
H 1.795 -1.028 -1.614
H 3.119 -0.613 -2.713
H -3.799 -0.688 1.297
C -3.302 -1.506 1.815
H 0.689 1.547 2.134
H -1.559 2.166 0.664
C -0.825 1.989 -0.101
H 2.213 1.838 1.289
H -1.795 -3.153 0.051
N -0.916 -0.743 1.879

CCn1nncc1SCC(=O)OC, C7H11N3O2S

Vibrational wavenumbers, cm⁻¹: 14, 33, 60, 81, 115, 136, 150, 162, 192, 204, 256, 273, 337, 396, 400, 438, 498, 581, 680, 692, 700, 714, 788, 798, 856, 904, 920, 978, 990, 1038, 1085, 1116, 1129, 1160, 1186, 1192, 1209, 1229, 1236, 1262, 1316, 1340, 1364, 1397, 1420, 1444, 1458, 1480, 1498, 1498, 1501, 1508, 1512, 1521, 1801, 3047, 3068, 3070, 3100, 3126, 3134, 3135, 3154, 3162, 3187, 3271
Zero-point energy: 494.7 kJ/mol
Entropy at 298.15 K (vibrations below 60 cm^-1 counted as 60): 492.6 J/(mol K)
Rotational constants (GHz): 1.011, 0.478, 0.467

24
C7H11N3O2S
H 2.231 -1.374 0.970
S 0.426 -0.135 1.987
H -3.151 2.466 1.110
H -2.440 1.135 -0.888
H 3.157 1.339 -2.394
H 2.007 0.107 -2.943
H -3.783 0.817 1.206
C 2.947 0.274 -2.424
N -1.603 -0.397 0.161
H 3.754 -0.266 -2.904
H 2.727 0.177 1.636
C -1.956 1.012 0.077
N -1.838 -2.492 -0.213
O 2.872 -0.255 -1.092
H -1.028 1.577 0.083
C -0.842 -2.342 0.688
C -0.670 -0.998 0.944
C 1.955 -0.326 1.052
C 1.924 0.296 -0.327
O 1.179 1.165 -0.697
H -2.379 1.290 2.175
H -0.310 -3.182 1.098
N -2.305 -1.305 -0.518
C -2.876 1.418 1.214

CCn1nnnc1C#N, C4H5N5

Vibrational wavenumbers, cm⁻¹: 28, 131, 140, 172, 230, 349, 387, 486, 537, 602, 698, 721, 734, 801, 992, 1013, 1075, 1114, 1123, 1216, 1261, 1275, 1364, 1397, 1427, 1470, 1498, 1502, 1514, 1534, 2302, 3055, 3089, 3133, 3144, 3157
Zero-point energy: 267.2 kJ/mol
Entropy at 298.15 K (vibrations below 60 cm^-1 counted as 60): 373.0 J/(mol K)
Rotational constants (GHz): 2.031, 1.908, 1.062

14
C4H5N5
N 0.203 0.717 -0.211
H -0.144 -1.653 1.107
H -1.580 1.036 0.737
C -1.018 0.180 0.375
N 1.891 1.977 -0.414
C 0.961 0.254 -1.218
H -1.577 -0.290 -0.432
H -0.138 -0.321 2.275
N 0.297 -1.845 -2.558
C 0.625 -0.899 -1.979
H -1.641 -1.176 1.911
N 0.813 1.798 0.284
N 2.019 1.028 -1.365
C -0.711 -0.805 1.487

CCn1nnnc1CC=O, C5H8N4O

Vibrational wavenumbers, cm⁻¹: 49, 63, 71, 137, 158, 207, 273, 326, 396, 449, 492, 654, 708, 725, 747, 802, 888, 991, 1006, 1017, 1064, 1079, 1111, 1125, 1187, 1227, 1275, 1297, 1310, 1362, 1398, 1415, 1425, 1469, 1490, 1502, 1511, 1515, 1563, 1779, 2964, 3056, 3075, 3086, 3132, 3140, 3141, 3153
Zero-point energy: 370.9 kJ/mol
Entropy at 298.15 K (vibrations below 60 cm^-1 counted as 60): 411.6 J/(mol K)
Rotational constants (GHz): 1.902, 1.253, 0.838

18
C5H8N4O
N -0.629 2.312 -0.839
H -1.811 0.484 -2.250
N 0.696 0.797 -0.052
N 0.306 2.875 -0.035
C -1.139 -0.028 -1.562
C -0.368 1.021 -0.841
H 1.043 -1.204 -0.381
H 1.324 -0.054 2.440
H -2.786 -0.314 -0.095
H 1.571 -1.751 2.007
H -0.483 -0.697 -2.116
O -1.675 -1.981 -0.281
N 1.103 1.979 0.442
C 1.363 -0.441 0.325
H -0.033 -1.035 1.860
C 1.032 -0.842 1.750
H 2.431 -0.277 0.199
C -1.944 -0.842 -0.572

CCn1nnnc1OC(=O)c1cccc2ccccc12, C14H12N4O2

Vibrational wavenumbers, cm⁻¹: 19, 28, 62, 70, 90, 108, 139, 174, 177, 206, 222, 236, 312, 324, 372, 398, 423, 452, 473, 503, 520, 524, 568, 626, 652, 680, 710, 728, 739, 750, 764, 794, 802, 806, 826, 852, 882, 888, 954, 983, 986, 990, 1002, 1007, 1009, 1047, 1090, 1098, 1121, 1128, 1140, 1164, 1188, 1208, 1218, 1237, 1266, 1285, 1288, 1302, 1360, 1377, 1398, 1404, 1423, 1430, 1476, 1497, 1498, 1499, 1521, 1532, 1553, 1580, 1624, 1636, 1670, 1804, 3058, 3081, 3129, 3141, 3157, 3178, 3181, 3192, 3207, 3207, 3227, 3248
Zero-point energy: 645.4 kJ/mol
Entropy at 298.15 K (vibrations below 60 cm^-1 counted as 60): 540.1 J/(mol K)
Rotational constants (GHz): 0.770, 0.196, 0.166

32
C14H12N4O2
H 2.206 -1.372 -3.728
O 0.917 -1.141 0.376
H -0.251 4.363 1.328
H 1.204 -3.031 -1.356
C -0.080 1.031 0.694
H -5.007 -0.277 2.271
H 1.290 2.640 0.451
O 1.901 0.667 -0.535
N 4.201 -1.512 -1.925
H 1.034 -0.825 -2.529
C 1.879 -1.490 -2.697
C -3.574 1.280 2.024
N 4.902 -0.909 -1.021
H -4.223 2.060 2.397
C -4.007 -0.017 1.953
C 1.526 -2.933 -2.390
N 2.955 -1.012 -1.846
C -3.143 -1.015 1.460
C 0.906 0.046 0.207
C -1.868 -0.711 1.054
H 0.720 -3.258 -3.046
C -2.266 1.630 1.609
C 0.299 2.356 0.769
C -1.832 2.976 1.679
C -0.577 3.335 1.269
C -1.387 0.624 1.118
C 2.959 -0.107 -0.862
H 2.389 -3.573 -2.556
H -2.518 3.718 2.065
N 4.149 -0.015 -0.331
H -1.218 -1.490 0.695
H -3.488 -2.038 1.401

CN(B(O)O)[C@@H](O)c1conc1S(C)(=O)=O, C6H11BN2O6S

Vibrational wavenumbers, cm⁻¹: 36, 56, 68, 89, 114, 126, 138, 142, 196, 213, 227, 229, 270, 295, 315, 323, 348, 364, 365, 447, 480, 507, 532, 538, 577, 582, 620, 635, 670, 694, 765, 794, 831, 879, 932, 951, 980, 984, 1004, 1042, 1062, 1091, 1130, 1137, 1162, 1191, 1201, 1224, 1245, 1288, 1352, 1384, 1394, 1400, 1430, 1444, 1454, 1456, 1466, 1474, 1489, 1505, 1544, 1640, 3031, 3055, 3092, 3099, 3163, 3166, 3174, 3291, 3768, 3831, 3879
Zero-point energy: 526.8 kJ/mol
Entropy at 298.15 K (vibrations below 60 cm^-1 counted as 60): 537.6 J/(mol K)
Rotational constants (GHz): 0.641, 0.448, 0.318

27
C6H11BN2O6S
H -0.909 -0.737 3.859
C 1.311 -1.525 0.922
C 1.146 0.829 0.263
B -0.184 0.012 2.238
C 0.926 0.542 -1.192
O 2.545 1.028 0.390
H 0.859 -2.243 1.596
C -2.427 -0.745 -0.710
N -0.114 0.173 -3.186
C 1.843 0.238 -2.142
N 0.669 -0.230 1.114
H 2.381 -1.478 1.125
H 2.721 1.242 1.309
O -0.941 1.138 2.398
H -3.409 -0.588 -0.267
H 0.611 1.739 0.530
H -2.484 -1.448 -1.536
H 2.915 0.161 -2.119
H -1.708 -1.063 0.042
S -1.927 0.816 -1.349
H 1.177 -1.869 -0.105
H -1.179 1.577 1.574
O -0.249 -0.962 3.202
O 1.247 0.010 -3.326
O -2.757 1.159 -2.452
O -1.773 1.732 -0.251
C -0.290 0.491 -1.927